Computed enthalpies of homolysis (gas phase, 298.15 K, ±2 kJ/mol)

C=CC=CC(=O)O

bond	radicals formed	enthalpy of homolysis (kJ/mol)
C-C	vinyl radical, [CH]=C + [CH]=CC(=O)O	494
C-C	[CH]=CC=C + O=[C]O	444
C-O	C=CC=C[C]=O + hydroxyl radical, [OH]	455
C-H	[CH]=CC=CC(=O)O + hydrogen atom, [H]	469
C-H	C=[C]C=CC(=O)O + hydrogen atom, [H]	416
C-H	C=C[C]=CC(=O)O + hydrogen atom, [H]	434
C-H	C=CC=[C]C(=O)O + hydrogen atom, [H]	475
O-H	C=CC=CC([O])=O + hydrogen atom, [H]	459

C=CC=CC(C)=O

bond	radicals formed	enthalpy of homolysis (kJ/mol)
C-C	vinyl radical, [CH]=C + [CH]=CC(C)=O	487
C-C	[CH]=CC=C + acetyl radical, C[C]=O	407
C-C	C=CC=C[C]=O + methyl radical, [CH3]	352
C-H	[CH]=CC=CC(C)=O + hydrogen atom, [H]	471
C-H	C=[C]C=CC(C)=O + hydrogen atom, [H]	413
C-H	C=C[C]=CC(C)=O + hydrogen atom, [H]	424
C-H	C=CC=[C]C(C)=O + hydrogen atom, [H]	467
C-H	[CH2]C(=O)C=CC=C + hydrogen atom, [H]	402

C=CC=CC=CC(=C)C

bond	radicals formed	enthalpy of homolysis (kJ/mol)
C-C	vinyl radical, [CH]=C + [CH]=CC=CC(=C)C	493
C-C	[CH]=CC=C + [CH]=CC(=C)C	499
C-C	[CH]=CC=CC=C + C=[C]C	483
C-C	C=[C]C=CC=CC=C + methyl radical, [CH3]	353
C-H	[CH]=CC=CC=CC(=C)C + hydrogen atom, [H]	468
C-H	C=[C]C=CC=CC(=C)C + hydrogen atom, [H]	393
C-H	C=C[C]=CC=CC(=C)C + hydrogen atom, [H]	435
C-H	C=CC=[C]C=CC(=C)C + hydrogen atom, [H]	416
C-H	C=CC=C[C]=CC(=C)C + hydrogen atom, [H]	409
C-H	C=CC=CC=[C]C(=C)C + hydrogen atom, [H]	440
C-H	[CH]=C(C)C=CC=CC=C + hydrogen atom, [H]	472
C-H	[CH2]C(=C)C=CC=CC=C + hydrogen atom, [H]	380

C=CC=CC=CC(C)=O

bond	radicals formed	enthalpy of homolysis (kJ/mol)
C-C	vinyl radical, [CH]=C + [CH]=CC=CC(C)=O	497
C-C	[CH]=CC=C + [CH]=CC(C)=O	497
C-C	[CH]=CC=CC=C + acetyl radical, C[C]=O	409
C-C	C=CC=CC=C[C]=O + methyl radical, [CH3]	352
C-H	[CH]=CC=CC=CC(C)=O + hydrogen atom, [H]	468
C-H	C=[C]C=CC=CC(C)=O + hydrogen atom, [H]	395
C-H	C=C[C]=CC=CC(C)=O + hydrogen atom, [H]	435
C-H	C=CC=[C]C=CC(C)=O + hydrogen atom, [H]	424
C-H	C=CC=C[C]=CC(C)=O + hydrogen atom, [H]	404
C-H	C=CC=CC=[C]C(C)=O + hydrogen atom, [H]	467
C-H	[CH2]C(=O)C=CC=CC=C + hydrogen atom, [H]	402

C=CC=CC=CC(F)F

bond	radicals formed	enthalpy of homolysis (kJ/mol)
C-C	vinyl radical, [CH]=C + [CH]=CC=CC(F)F	493
C-C	[CH]=CC=C + [CH]=CC(F)F	498
C-C	[CH]=CC=CC=C + F[CH]F	444
C-F	C=CC=CC=C[CH]F + fluorine atom, [F]	410
C-H	[CH]=CC=CC=CC(F)F + hydrogen atom, [H]	468
C-H	C=[C]C=CC=CC(F)F + hydrogen atom, [H]	405
C-H	C=C[C]=CC=CC(F)F + hydrogen atom, [H]	434
C-H	C=CC=[C]C=CC(F)F + hydrogen atom, [H]	436
C-H	C=CC=C[C]=CC(F)F + hydrogen atom, [H]	407
C-H	C=CC=CC=[C]C(F)F + hydrogen atom, [H]	474
C-H	C=CC=CC=C[C](F)F + hydrogen atom, [H]	343

C=CC=CC=CC1CO1

bond	radicals formed	enthalpy of homolysis (kJ/mol)
C-C	vinyl radical, [CH]=C + [CH]=CC=CC1CO1	495
C-C	[CH]=CC=C + [CH]=CC1CO1	500
C-C	[CH]=CC=CC=C + [CH]1CO1	457
C-H	[CH]=CC=CC=CC1CO1 + hydrogen atom, [H]	471
C-H	C=[C]C=CC=CC1CO1 + hydrogen atom, [H]	404
C-H	C=C[C]=CC=CC1CO1 + hydrogen atom, [H]	462
C-H	C=CC=[C]C=CC1CO1 + hydrogen atom, [H]	432
C-H	C=CC=C[C]=CC1CO1 + hydrogen atom, [H]	413
C-H	C=CC=CC=[C]C1CO1 + hydrogen atom, [H]	464
C-H	C=CC=CC=C[C]1CO1 + hydrogen atom, [H]	356
C-H	C=CC=CC=CC1[CH]O1 + hydrogen atom, [H]	431